# Geometry (computed, gas phase, Å, at the energy minimum)

## CP(C)[C@@H]1O[C@@H]1C=O, C5H9O2P

Rotational constants (GHz): 2.961, 1.084, 0.907

17
CP(C)[C@@H]1O[C@@H]1C=O
H -1.26 -0.98 -0.49
H 0.74 -1.33 -2.12
H 0.77 0.36 -2.67
P 0.92 0.26 -0.25
C 1.19 -0.35 -1.96
H -0.51 2.51 1.13
H 0.85 -2.14 0.31
C -1.23 1.82 1.60
H -2.71 0.32 1.02
H 2.26 -0.43 -2.15
O -1.71 1.07 -0.71
C -0.90 0.01 -0.21
H 2.44 -1.41 0.61
C -1.79 0.78 0.69
C 1.36 -1.25 0.69
H 1.12 -1.12 1.74
O -1.54 1.89 2.76

## C#C[C@@]1([C@@H](CN2CC[C@@H](C=C)C2)[N+](=O)[O-])C[C@@H](Br)C[C@H]1NC, C16H24BrN3O2

Rotational constants (GHz): 0.415, 0.114, 0.105

46
C#C[C@@]1([C@@H](CN2CC[C@@H](C=C)C2)[N+](=O)[O-])C[C@@H](Br)C[C@H]1NC
C -0.79 -1.13 -2.19
H -2.43 0.65 -2.49
C 3.90 1.29 2.37
H -0.26 2.01 -0.80
C -0.26 -0.02 -0.12
H 2.48 -0.20 0.67
H 4.11 3.61 0.14
H 4.76 1.75 2.84
C 2.69 0.75 0.18
N -0.77 0.35 1.25
C -0.29 -1.61 -3.18
H 4.73 1.37 0.43
C 3.05 0.60 3.13
H -4.23 0.15 -0.13
H 3.01 0.53 -0.86
H 3.23 0.50 4.19
H 2.32 2.93 -1.28
O -1.57 1.28 1.33
H -3.40 -2.12 -1.99
C 3.33 3.04 0.64
C 0.45 1.19 -0.70
N -1.43 -2.90 -0.14
H 2.16 0.14 2.74
H 0.82 0.92 -1.70
H -4.31 -2.26 -0.48
Br -5.23 0.20 -2.37
H 3.11 3.52 1.59
H -1.40 -4.76 0.80
N 1.52 1.62 0.17
H -2.41 1.41 -0.89
H 1.35 3.71 -0.02
C -2.19 -1.68 -0.25
H -3.04 -4.18 0.49
C 2.07 2.92 -0.21
C -3.53 -1.70 -0.99
C -3.84 -0.22 -1.08
C -2.50 0.46 -1.42
O -0.36 -0.30 2.19
H -2.06 -3.45 1.77
C 3.77 1.56 0.89
C -1.41 -0.56 -0.99
H 0.43 -0.84 0.07
H -2.39 -1.33 0.77
H -1.29 -3.30 -1.06
H 0.14 -2.02 -4.06
C -2.03 -3.87 0.76

## C#C[C@@]1([C@@H](CN2CC[C@H](C=C)C2)[N+](=O)[O-])C[C@@H](Br)C[C@H]1NC, C16H24BrN3O2

Rotational constants (GHz): 0.358, 0.110, 0.097

46
C#C[C@@]1([C@@H](CN2CC[C@H](C=C)C2)[N+](=O)[O-])C[C@@H](Br)C[C@H]1NC
C -1.77 -0.86 -3.84
H 1.13 -0.05 -1.17
H 1.33 2.27 3.74
H -1.13 -0.21 0.87
H -0.62 -1.37 4.69
H -0.94 -2.89 -3.87
C 0.10 0.17 -0.86
H -0.06 1.25 -0.94
H 0.14 0.11 -3.48
C 0.63 0.83 1.55
C -0.10 2.09 1.45
C -0.08 -0.17 0.61
C 2.14 1.08 1.26
H -0.78 -0.09 -7.11
C 0.61 0.36 3.03
C -0.88 0.10 -3.06
H 0.95 -0.67 3.06
C -0.84 -0.02 -6.03
H -1.86 -0.24 5.22
H -2.81 -0.60 -3.62
O -0.31 -2.31 1.51
H -2.15 -1.62 -5.86
C 1.69 1.24 3.67
H -0.85 -2.51 -1.10
H -0.17 0.05 5.64
H -1.04 1.35 3.68
H 0.46 -2.05 -2.20
H -2.39 -2.73 -2.89
H -1.23 4.06 1.29
C 2.81 1.15 2.65
Br 4.08 2.62 2.78
C -0.60 -1.90 -1.97
O 1.56 -1.84 0.53
H -1.26 1.12 -3.03
H 3.42 0.26 2.82
N 0.43 -1.56 0.90
C -1.59 -0.86 -5.33
C -0.70 3.14 1.37
H -0.26 0.77 -5.57
H 2.57 0.26 0.68
H 2.27 2.00 0.71
C -0.84 -0.32 4.86
N -0.72 0.39 3.59
C -1.47 -2.23 -3.19
N -0.87 -0.48 -1.72
H 2.00 0.91 4.66

## CC(=O)CC(=S)OCC1CCC1, C9H14O2S

Rotational constants (GHz): 1.170, 0.514, 0.406

26
CC(=O)CC(=S)OCC1CCC1
H -1.01 -1.44 3.55
H -3.21 0.40 2.88
H -2.51 0.09 0.50
H 2.75 -0.28 -2.36
O 0.06 -1.15 -0.82
C 1.85 2.27 -2.94
C -2.15 0.30 2.65
C 1.45 1.34 -1.83
C -0.71 -0.71 1.43
H 1.08 -0.44 -2.93
H 0.25 -0.30 1.73
H 2.92 2.16 -3.15
H -2.29 -1.87 2.40
C -1.54 -1.12 2.66
H -1.33 1.37 0.81
H 0.15 -2.56 0.70
H -1.46 -2.15 0.02
C -0.50 -1.75 0.36
S 2.50 -1.50 0.17
C -1.72 0.42 1.17
H 1.64 3.30 -2.66
C 1.70 -0.14 -2.09
H 1.32 2.01 -3.86
O 0.97 1.74 -0.79
C 1.37 -0.97 -0.88
H -1.58 0.98 3.28

## C=C/C=C\[C@@H](C)O, C6H10O

Rotational constants (GHz): 5.864, 1.219, 1.180

17
C=C/C=C\[C@@H](C)O
H 2.37 0.69 0.90
C -1.23 1.27 -0.59
H -2.84 2.63 -0.79
C 0.64 -1.96 1.29
H -2.10 2.01 -2.37
C -2.10 2.01 -1.29
C 0.66 -0.36 -0.61
H 1.36 -0.93 -1.21
H 0.85 -2.06 2.36
C 0.85 -0.52 0.87
C -0.23 0.43 -1.23
H 1.32 -2.61 0.75
H -1.27 1.30 0.49
H 0.15 0.12 1.42
H -0.38 -2.27 1.10
O 2.19 -0.19 1.23
H -0.24 0.44 -2.31

## CP(C)c1cccc(NCc2ccc(F)nc2)c1, C14H16FN2P

Rotational constants (GHz): 0.514, 0.261, 0.198

34
CP(C)c1cccc(NCc2ccc(F)nc2)c1
H -0.57 3.46 -1.41
H -3.36 -0.59 2.40
N -3.67 -0.18 -0.92
H -1.02 -3.47 -1.15
H 2.83 -2.69 1.06
C -3.12 -0.73 1.35
N 0.45 -2.55 -0.04
C 3.15 0.63 0.41
C -0.22 2.45 -1.21
P 1.57 2.55 -0.82
H -0.38 1.86 -2.12
C -3.88 -0.10 0.37
H -0.81 2.02 -0.40
C -2.63 -0.93 -1.31
H 3.86 1.43 0.53
H 1.16 4.46 0.61
C -1.80 -1.62 -0.44
H 0.72 2.96 1.46
F -4.91 0.65 0.75
C 3.47 -0.65 0.87
H 4.42 -0.83 1.35
H 0.90 -3.45 -0.05
H -1.41 -2.00 1.63
H 2.42 3.43 1.28
H 0.08 -0.03 -0.85
C 1.92 0.86 -0.20
C 1.35 -1.49 0.08
C 1.45 3.43 0.80
C -0.66 -2.46 -0.97
C 2.58 -1.70 0.71
H -0.35 -2.05 -1.94
C -2.06 -1.50 0.93
C 1.03 -0.20 -0.37
H -2.46 -0.97 -2.38